Proton affinities (calculated, gas phase, 298.15 K, from a machine-learned potential, ±2 kJ/mol)

N#Cc1ccc(-c2ccccn2)cc1 (2-(4-cyanophenyl)pyridine):

| ion formed | atom | proton affinity (kJ/mol) |
| --- | --- | --- |
| N#Cc1ccc(-c2cccc[nH+]2)cc1 | N | 922 |
| [NH+]#Cc1ccc(-c2ccccn2)cc1 | N | 830 |

N#Cc1ccc(-c2cccnc2)cc1 (3-(4-cyanophenyl)pyridine):

| ion formed | atom | proton affinity (kJ/mol) |
| --- | --- | --- |
| N#Cc1ccc(-c2ccc[nH+]c2)cc1 | N | 920 |
| [NH+]#Cc1ccc(-c2cccnc2)cc1 | N | 818 |

N#Cc1ccc(-c2cccnc2C(F)(F)F)cc1:

| ion formed | atom | proton affinity (kJ/mol) |
| --- | --- | --- |
| N#Cc1ccc(-c2ccc[nH+]c2C(F)(F)F)cc1 | N | 887 |
| [NH+]#Cc1ccc(-c2cccnc2C(F)(F)F)cc1 | N | 812 |